Calculated conformers (isolated molecules, atoms numbered as in the SMILES, hydrogens last, ±0.1 kcal/mol)

**OB(O)OCc1ccc(F)cc1**

| conformer | shape | ΔE (kcal/mol) |
| --- | --- | --- |
| 1 | H13-O1-B2-O3 -1°; O1-B2-O3-H14 -180°; O1-B2-O4-C5 3°; B2-O4-C5-C6 88°; O4-C5-C6-C7 -95° | 0.00 |
| 2 | H13-O1-B2-O3 0°; O1-B2-O3-H14 -179°; O1-B2-O4-C5 4°; B2-O4-C5-C6 87°; O4-C5-C6-C7 -103° | 0.03 |
| 3 | H13-O1-B2-O3 169°; O1-B2-O3-H14 -3°; O1-B2-O4-C5 -6°; B2-O4-C5-C6 68°; O4-C5-C6-C7 -140° | 3.17 |

**OB(O)OCc1ccccc1**

| conformer | shape | ΔE (kcal/mol) |
| --- | --- | --- |
| 1 | H12-O1-B2-O3 1°; O1-B2-O3-H13 180°; O1-B2-O4-C5 4°; B2-O4-C5-C6 85°; O4-C5-C6-C7 -139° | 0.00 |
| 2 | H12-O1-B2-O3 0°; O1-B2-O3-H13 -179°; O1-B2-O4-C5 1°; B2-O4-C5-C6 -174°; O4-C5-C6-C7 -135° | 0.37 |
| 3 | H12-O1-B2-O3 168°; O1-B2-O3-H13 -3°; O1-B2-O4-C5 -7°; B2-O4-C5-C6 67°; O4-C5-C6-C7 -136° | 2.33 |

**OB(O)OCc1ccncc1**

| conformer | shape | ΔE (kcal/mol) |
| --- | --- | --- |
| 1 | H12-O1-B2-O3 1°; O1-B2-O3-H13 180°; O1-B2-O4-C5 3°; B2-O4-C5-C6 85°; O4-C5-C6-C7 -158° | 0.00 |
| 2 | H12-O1-B2-O3 -180°; O1-B2-O3-H13 0°; O1-B2-O4-C5 -178°; B2-O4-C5-C6 89°; O4-C5-C6-C7 -94° | 0.10 |
| 3 | H12-O1-B2-O3 170°; O1-B2-O3-H13 -2°; O1-B2-O4-C5 -6°; B2-O4-C5-C6 71°; O4-C5-C6-C7 -148° | 3.22 |

**OCOB(O)O**

| conformer | shape | ΔE (kcal/mol) |
| --- | --- | --- |
| 1 | H7-O1-C2-O3 66°; O1-C2-O3-B4 88°; C2-O3-B4-O5 8°; O3-B4-O5-H10 180°; O3-B4-O6-H11 2° | 0.00 |
| 2 | H7-O1-C2-O3 66°; O1-C2-O3-B4 59°; C2-O3-B4-O5 166°; O3-B4-O5-H10 177°; O3-B4-O6-H11 -12°; hydrogen bond O6-H···O1 2.06 Å | 0.38 |
| 3 | H7-O1-C2-O3 169°; O1-C2-O3-B4 57°; C2-O3-B4-O5 166°; O3-B4-O5-H10 176°; O3-B4-O6-H11 -13°; hydrogen bond O6-H···O1 1.99 Å | 3.58 |
| 4 | H7-O1-C2-O3 63°; O1-C2-O3-B4 85°; C2-O3-B4-O5 9°; O3-B4-O5-H10 -179°; O3-B4-O6-H11 -178° | 4.09 |

**C#CCC(=N)OCBr**

| conformer | shape | ΔE (kcal/mol) |
| --- | --- | --- |
| 1 | C2-C3-C4-N5 3°; C3-C4-O6-C7 -175°; C4-O6-C7-Br8 83° | 0.00 |
| 2 | C2-C3-C4-N5 0°; C3-C4-O6-C7 179°; C4-O6-C7-Br8 180° | 1.67 |
| 3 | C2-C3-C4-N5 0°; C3-C4-O6-C7 -22°; C4-O6-C7-Br8 -72° | 7.75 |
| 4 | C2-C3-C4-N5 -114°; C3-C4-O6-C7 20°; C4-O6-C7-Br8 73° | 8.47 |

**C#CCC(=N)OCC(C)=O**

| conformer | shape | ΔE (kcal/mol) |
| --- | --- | --- |
| 1 | C2-C3-C4-N5 5°; C3-C4-O6-C7 -173°; C4-O6-C7-C8 69°; O6-C7-C8-C9 -164° | 0.00 |
| 2 | C2-C3-C4-N5 -6°; C3-C4-O6-C7 172°; C4-O6-C7-C8 -71°; O6-C7-C8-C9 166° | 0.01 |
| 3 | C2-C3-C4-N5 0°; C3-C4-O6-C7 -176°; C4-O6-C7-C8 -79°; O6-C7-C8-C9 -10° | 0.43 |
| 4 | C2-C3-C4-N5 1°; C3-C4-O6-C7 -180°; C4-O6-C7-C8 179°; O6-C7-C8-C9 176° | 2.08 |